Computed tautomers (isolated molecules, 298.15 K, ±0.02 eV)

tautomer A	tautomer B	ΔH (A to B) (eV)	ΔG (A to B) (eV)
NCN1CCOC(=CO)C1	NCN1CCOC(C=O)C1	-0.254	-0.273
OC(=NCBr)c1cccc(C2CC2)c1	O=C(NCBr)c1cccc(C2CC2)c1	-0.512	-0.519
C=CCOC(O)=NCC1CC1	C=CCOC(=O)NCC1CC1	-0.846	-0.856
CC(=O)NN=C(O)O	CC(=O)NNC(=O)O	-0.428	-0.483
CC(O)=NN=C(O)O	CC(=O)NNC(=O)O	-0.494	-0.545
C=C(O)NN=C(O)O	CC(=O)NNC(=O)O	-1.536	-1.579
CC(O)=NNC(=O)O	CC(=O)NNC(=O)O	-0.193	-0.252
CC=C(O)N(C)CC	CCC(=O)N(C)CC	-1.049	-1.074
OC1=Nc2c(S)cccc2C1	Oc1cc2cccc(S)c2[nH]1	0.086	0.056
O=C1Cc2cccc(S)c2N1	Oc1cc2cccc(S)c2[nH]1	0.534	0.533
OB(O)C1=C(O)OCC1F	O=C1OCC(F)C1B(O)O	-0.557	-0.543
O=[N+]([O-])c1ccc(-c2cc(CF)[nH]n2)cc1	O=[N+]([O-])c1ccc(-c2cc(CF)n[nH]2)cc1	0.035	0.035